Enthalpies of isomers of C6H11NO3 (calculated, gas phase, 298.15 K, machine-learned potential, ±0.8 kJ/mol)

| isomer | enthalpy above the lowest of these (kJ/mol) |
| --- | --- |
| CCC/C(=N\O)C(=O)OC | 0.0 |
| CCC/C(=N/O)C(=O)OC | 11.3 |